A distorted molecule, calculated positions (Å) and forces (meV/Å, ±9). Atoms in the order of the SMILES, hydrogens last

## [N-]=[N+]=NC(=O)CCBr

Energy above the relaxed shape: 2310 meV

N1: at (1.600, -3.703, 0.662); force (-548, 8747, -1241)
N2: at (1.500, -2.464, 0.412); force (1269, -18374, 4604)
N3: at (1.412, -1.437, -0.029); force (491, 9692, -3728)
C4: at (0.244, -0.705, 0.082); force (-5166, -1667, 2003)
O5: at (-0.793, -1.303, 0.529); force (3101, 1987, -1444)
C6: at (0.197, 0.760, -0.267); force (4465, -2050, -2792)
C7: at (-1.121, 1.295, -0.141); force (314, 4115, 3019)
Br8: at (-0.984, 3.354, -0.591); force (-212, -1714, 265)
H9: at (1.018, 1.200, 0.308); force (-516, 446, 298)
H10: at (0.682, 0.819, -1.347); force (-1280, 24, 1782)
H11: at (-1.475, 1.323, 0.901); force (248, 7, -480)
H12: at (-1.864, 0.933, -0.712); force (-2165, -1211, -2286)